Calculated conformers (isolated molecules, atoms numbered as in the SMILES, hydrogens last, machine-learned potential, ±0.1 kcal/mol):

C/C=C(/CO)[C@@H]1NC[C@H](C#Cc2ncco2)C[C@H]1CCO:

conformer,shape,energy above the lowest (kcal/mol)
1,C2-C3-C4-O5 111°; C3-C4-O5-H28 -64°; C2-C3-C6-N7 57°; C17-C18-C19-C20 47°; C18-C19-C20-O21 55°; C3 on C6 equatorial; C10 on C9 axial; C19 on C18 equatorial; hydrogen bond O21-H···O5 1.92 Å,0.00
2,C2-C3-C4-O5 116°; C3-C4-O5-H28 46°; C2-C3-C6-N7 -114°; C17-C18-C19-C20 -57°; C18-C19-C20-O21 -53°; C3 on C6 equatorial; C10 on C9 axial; C19 on C18 equatorial; hydrogen bond O5-H···N7 2.07 Å,0.32
3,C2-C3-C4-O5 116°; C3-C4-O5-H28 46°; C2-C3-C6-N7 -115°; C17-C18-C19-C20 66°; C18-C19-C20-O21 179°; C3 on C6 equatorial; C10 on C9 axial; C19 on C18 equatorial; hydrogen bond O5-H···N7 2.06 Å,1.04
4,C2-C3-C4-O5 -115°; C3-C4-O5-H28 63°; C2-C3-C6-N7 55°; C17-C18-C19-C20 -63°; C18-C19-C20-O21 -173°; C3 on C6 equatorial; C10 on C9 axial; C19 on C18 equatorial,2.12
5,C2-C3-C4-O5 12°; C3-C4-O5-H28 66°; C2-C3-C6-N7 -114°; C17-C18-C19-C20 66°; C18-C19-C20-O21 179°; C3 on C6 equatorial; C10 on C9 axial; C19 on C18 equatorial,3.70

C=C[C@@H](C[C@H](C=C)C(F)(F)F)C(=O)OC:

conformer,shape,energy above the lowest (kcal/mol)
1,C1-C2-C3-C4 115°; C2-C3-C4-C5 -65°; C3-C4-C5-C6 -67°; C4-C5-C6-C7 121°; C4-C5-C8-F9 -58°,0.00
2,C1-C2-C3-C4 122°; C2-C3-C4-C5 -167°; C3-C4-C5-C6 -65°; C4-C5-C6-C7 119°; C4-C5-C8-F9 -177°,0.21
3,C1-C2-C3-C4 122°; C2-C3-C4-C5 -64°; C3-C4-C5-C6 -66°; C4-C5-C6-C7 119°; C4-C5-C8-F9 61°,0.28
4,C1-C2-C3-C4 -15°; C2-C3-C4-C5 -69°; C3-C4-C5-C6 -67°; C4-C5-C6-C7 117°; C4-C5-C8-F9 61°,0.78
5,C1-C2-C3-C4 111°; C2-C3-C4-C5 -67°; C3-C4-C5-C6 -71°; C4-C5-C6-C7 -10°; C4-C5-C8-F9 -180°,0.94

C=C[C@H](C[C@H](C=C)C(=O)OC)C(F)(F)F:

conformer,shape,energy above the lowest (kcal/mol)
1,C1-C2-C3-C4 -117°; C2-C3-C4-C5 60°; C3-C4-C5-C6 -180°; C4-C5-C6-C7 124°; C4-C5-C8-O9 32°,0.00
2,C1-C2-C3-C4 -120°; C2-C3-C4-C5 56°; C3-C4-C5-C6 -176°; C4-C5-C6-C7 -5°; C4-C5-C8-O9 16°,0.14
3,C1-C2-C3-C4 -115°; C2-C3-C4-C5 64°; C3-C4-C5-C6 -177°; C4-C5-C6-C7 -4°; C4-C5-C8-O9 -145°,1.15
4,C1-C2-C3-C4 -118°; C2-C3-C4-C5 164°; C3-C4-C5-C6 -58°; C4-C5-C6-C7 118°; C4-C5-C8-O9 49°,1.50
5,C1-C2-C3-C4 -116°; C2-C3-C4-C5 69°; C3-C4-C5-C6 57°; C4-C5-C6-C7 94°; C4-C5-C8-O9 135°,1.69

C=C[C@@H](N/C=C/Oc1ccccc1)OC(F)(F)F:

conformer,shape,energy above the lowest (kcal/mol)
1,C1-C2-C3-N4 19°; C2-C3-N4-C5 -172°; C3-N4-C5-C6 -133°; C5-C6-O7-C8 -132°; C6-O7-C8-C9 20°,0.00
2,C1-C2-C3-N4 122°; C2-C3-N4-C5 -175°; C3-N4-C5-C6 7°; C5-C6-O7-C8 136°; C6-O7-C8-C9 164°,0.54
3,C1-C2-C3-N4 19°; C2-C3-N4-C5 -173°; C3-N4-C5-C6 -137°; C5-C6-O7-C8 136°; C6-O7-C8-C9 161°,0.60
4,C1-C2-C3-N4 18°; C2-C3-N4-C5 -172°; C3-N4-C5-C6 -128°; C5-C6-O7-C8 -11°; C6-O7-C8-C9 -70°,1.26
5,C1-C2-C3-N4 19°; C2-C3-N4-C5 -174°; C3-N4-C5-C6 -128°; C5-C6-O7-C8 -13°; C6-O7-C8-C9 117°,1.26

C=C[C@@H](N/C=C\Oc1ccccc1)OC(F)(F)F:

conformer,shape,energy above the lowest (kcal/mol)
1,C1-C2-C3-N4 -124°; C2-C3-N4-C5 -171°; C3-N4-C5-C6 -149°; C5-C6-O7-C8 144°; C6-O7-C8-C9 158°,0.00
2,C1-C2-C3-N4 22°; C2-C3-N4-C5 67°; C3-N4-C5-C6 143°; C5-C6-O7-C8 -135°; C6-O7-C8-C9 -161°,0.19
3,C1-C2-C3-N4 127°; C2-C3-N4-C5 -175°; C3-N4-C5-C6 -150°; C5-C6-O7-C8 143°; C6-O7-C8-C9 160°,0.82
4,C1-C2-C3-N4 127°; C2-C3-N4-C5 -174°; C3-N4-C5-C6 -152°; C5-C6-O7-C8 -145°; C6-O7-C8-C9 -158°,1.13
5,C1-C2-C3-N4 20°; C2-C3-N4-C5 -171°; C3-N4-C5-C6 45°; C5-C6-O7-C8 -155°; C6-O7-C8-C9 27°,2.07

CS(=O)(=O)[C@@H]1CCCS[C@@H](/N=C/Nc2c([N+](=O)[O-])noc2Cl)C1:

conformer,shape,energy above the lowest (kcal/mol)
1,C1-S2-C5-C6 -162°; S9-C10-N11-C12 -92°; N11-C12-N13-C14 8°; C12-N13-C14-C15 -50°; C14-C15-N16-O17 140°,0.00
2,C1-S2-C5-C6 61°; S9-C10-N11-C12 1°; N11-C12-N13-C14 7°; C12-N13-C14-C15 125°; C14-C15-N16-O17 -164°; hydrogen bond N13-H···O18 2.22 Å,0.99
3,C1-S2-C5-C6 -54°; S9-C10-N11-C12 -107°; N11-C12-N13-C14 6°; C12-N13-C14-C15 123°; C14-C15-N16-O17 -165°; hydrogen bond N13-H···O18 2.23 Å,1.20
4,C1-S2-C5-C6 61°; S9-C10-N11-C12 -16°; N11-C12-N13-C14 -6°; C12-N13-C14-C15 45°; C14-C15-N16-O17 -138°,1.48
5,C1-S2-C5-C6 -176°; S9-C10-N11-C12 -71°; N11-C12-N13-C14 -6°; C12-N13-C14-C15 -128°; C14-C15-N16-O17 -16°; hydrogen bond N13-H···O17 2.19 Å,1.58